## Calculated reaction enthalpies from bond strengths (isolated molecules, 298.15 K, bond dissociation enthalpies in kcal/mol, ±0.6 kcal/mol)

CC(C)(C)CC(=O)OCCc1ccccc1 + hydrogen bromide (Br) -> CC(C)(C)CC(=O)OCBr + toluene (Cc1ccccc1)
Broken: C-C in CC(C)(C)CC(=O)OCCc1ccccc1 78.5, Br-H in hydrogen bromide (Br) 87.2
Formed: C-Br in CC(C)(C)CC(=O)OCBr 68.5, C-H in toluene (Cc1ccccc1) 89.5
ΔH = 165.7 - 158.0 = 7.7 kcal/mol